# Acidities of O=CCCP(=O)(O)O (computed, gas phase, 298.15 K, machine-learned potential, ±1.9 kJ/mol)

ion formed: atom | deprotonation enthalpy (kJ/mol)
O=CCCP(=O)([O-])O: O | 1375